## Reaction enthalpies from bond strengths (calculated, gas phase, 298.15 K, bond dissociation enthalpies in kJ/mol, machine-learned potential, ±2 kJ/mol)

CN(C)CCCC1CC1 + OO → O + CN(C)C(O)CCC1CC1; broken H-C in CN(C)CCCC1CC1 387, O-O in OO 210; formed H-O in O 496, C-O in CN(C)C(O)CCC1CC1 387; ΔH 597 - 883 = -286 kJ/mol

OCCC(Cc1ccccc1)=NO + CCl → Cc1ccccc1 + OCCC(CCl)=NO; broken C-C in OCCC(Cc1ccccc1)=NO 383, C-Cl in CCl 350; formed C-C in Cc1ccccc1 431, C-Cl in OCCC(CCl)=NO 296; ΔH 733 - 727 = 6 kJ/mol

COC1NC1(N)F + Cl → NC1(F)NC1OCCl + [H][H]; broken C-H in COC1NC1(N)F 411, Cl-H in Cl 431; formed C-Cl in NC1(F)NC1OCCl 353, H-H in [H][H] 435; ΔH 842 - 788 = 54 kJ/mol